**Computed electron affinities of radicals (gas phase, 298.15 K, ±0.5 kcal/mol)**

radical: anion; electron affinity (kcal/mol)
- NCCNC(=O)O[CH]C=O: NCCNC(=O)O[CH-]C=O; 49.0
- CN(C)COC[S]: CN(C)COC[S-]; 52.1
- COC(=O)[C]1CCCC1N[N+](=O)[O-]: COC(=O)[C-]1CCCC1N[N+](=O)[O-]; 52.8
- NCC[N]C(=O)OCC=O: NCC[N-]C(=O)OCC=O; 74.5